Tautomeric equilibria (calculated, gas phase, 298.15 K, ±1.7 to 4 kJ/mol)

tautomer A: tautomer B | ΔH (A to B) (kJ/mol) | ΔG (A to B) (kJ/mol)
- C=C(O)CC(=O)C1CO1: CC(=O)C=C(O)C1CO1 | -55.9 | -57.9
- CC(O)=CC(O)=C1CO1: CC(=O)C=C(O)C1CO1 | -118.0 | -116.3
- C=C(O)C=C(O)C1CO1: CC(=O)C=C(O)C1CO1 | -75.1 | -76.6
- CC(=O)CC(O)=C1CO1: CC(=O)C=C(O)C1CO1 | -96.6 | -94.2
- C=C(O)Oc1ncccc1CO: CC(=O)Oc1ncccc1CO | -95.1 | -96.1
- N=C(O)C1CC(C2CC2)CCC1CN: NCC1CCC(C2CC2)CC1C(N)=O | -50.5 | -56.3
- NCC1CCC(C2CC2)CC1=C(N)O: NCC1CCC(C2CC2)CC1C(N)=O | -103.4 | -105.5
- OC(O)=Cc1cc(-c2ccc(Cl)cc2)no1: O=C(O)Cc1cc(-c2ccc(Cl)cc2)no1 | -63.0 | -66.0
- O=C(O)C=C1C=C(c2ccc(Cl)cc2)NO1: O=C(O)Cc1cc(-c2ccc(Cl)cc2)no1 | -78.2 | -80.6
- NCc1cc(OC(CC=NO)Cc2c[nH]nn2)c(C(F)F)o1: NCc1cc(OC(CC=NO)Cc2cn[nH]n2)c(C(F)F)o1 | -21.3 | -17.9
- NCc1cc(OC(CCN=O)Cc2c[nH]nn2)c(C(F)F)o1: NCc1cc(OC(CC=NO)Cc2cn[nH]n2)c(C(F)F)o1 | -84.9 | -79.8
- NCc1cc(OC(CCN=O)Cc2cn[nH]n2)c(C(F)F)o1: NCc1cc(OC(CC=NO)Cc2cn[nH]n2)c(C(F)F)o1 | -74.3 | -70.6
- NCc1cc(OC(CC=NO)Cc2cnn[nH]2)c(C(F)F)o1: NCc1cc(OC(CC=NO)Cc2cn[nH]n2)c(C(F)F)o1 | -20.5 | -20.3